Distorted molecules: calculated positions (Å), displacements from the relaxed shape (Å), forces (eV/Å, ±0.009) and work on the way back, half of force times distance (eV); atoms in the order of the SMILES, hydrogens last

**C=C(C)C/C(=N/C)c1cccs1**

atom	x (Å)	y (Å)	z (Å)	dx (Å)	dy (Å)	dz (Å)	Fx (eV/Å)	Fy (eV/Å)	Fz (eV/Å)	work (eV)
C1	2.847	0.537	-1.168	0.173	-0.027	0.036	-6.325	-2.995	-4.028	0.579
C2	1.350	0.362	-1.648	-0.044	-0.069	-0.090	7.979	4.221	6.263	0.603
C3	0.872	-0.735	-2.311	-0.044	-0.056	0.134	7.961	7.999	-11.702	1.183
C4	0.405	1.341	-1.110	0.066	-0.058	-0.022	-2.580	2.897	0.054	0.170
C5	-0.785	0.764	-0.229	-0.051	0.047	0.039	8.988	-0.379	2.037	0.198
N6	-1.792	0.644	-0.811	0.110	0.018	-0.033	-10.126	-1.842	-2.379	0.534
C7	-2.925	-0.030	-0.028	0.067	-0.043	0.015	-2.766	3.677	-2.091	0.187
C8	-0.403	0.093	1.041	-0.094	-0.090	-0.003	3.371	13.573	-5.569	0.761
C9	-0.483	-0.985	1.521	0.120	0.042	-0.102	-4.163	-14.766	6.241	0.878
C10	0.106	-1.186	2.842	0.070	0.032	-0.032	-2.115	-4.952	0.451	0.160
C11	0.840	-0.187	3.168	0.037	-0.043	-0.066	3.337	4.344	1.325	0.075
S12	0.848	1.065	1.900	0.081	-0.017	-0.148	-0.611	-0.819	1.215	0.108
H13	3.583	-0.178	-1.639	0.158	-0.047	-0.088	-0.635	1.168	1.037	0.123
H14	2.948	1.313	-0.480	-0.048	-0.055	0.077	0.909	1.068	0.756	0.022
H15	1.759	-1.191	-2.687	0.021	0.136	0.055	0.228	-1.209	-0.470	0.093
H16	0.320	-1.262	-1.910	0.159	0.021	0.029	-9.704	-9.153	6.979	0.766
H17	0.380	-0.207	-3.252	-0.064	0.069	0.090	0.304	-1.622	1.356	0.005
H18	-0.150	1.865	-1.997	0.014	0.010	-0.055	0.696	-1.138	1.323	0.037
H19	0.768	2.242	-0.562	-0.040	0.051	-0.063	0.652	-0.922	-0.320	0.026
H20	-3.967	0.564	-0.335	-0.052	0.055	-0.002	2.719	-1.389	0.648	0.110
H21	-3.113	-1.007	-0.346	-0.029	0.028	-0.011	0.135	-1.533	-0.718	0.019
H22	-2.929	-0.009	1.042	-0.052	-0.069	0.000	0.688	0.248	0.595	0.026
H23	-1.209	-1.841	1.251	0.027	-0.078	0.099	1.220	1.568	-0.230	0.056
H24	-0.072	-2.122	3.563	-0.004	-0.017	0.085	0.388	2.164	-2.028	0.105
H25	1.443	-0.008	4.078	0.064	0.004	-0.055	-0.554	-0.212	-0.749	-0.002

Sum of the work: 6.825 eV. Energy above the relaxed shape: 6.615 eV

**Br[C@H]1CC[C@H]1[C@H]1CO1**

atom	x (Å)	y (Å)	z (Å)	dx (Å)	dy (Å)	dz (Å)	Fx (eV/Å)	Fy (eV/Å)	Fz (eV/Å)	work (eV)
Br1	1.932	-0.254	2.006	-0.036	0.153	-0.184	1.313	1.167	3.365	0.244
C2	1.371	-0.908	0.448	0.107	0.011	-0.009	-1.892	-1.701	-2.980	0.097
C3	-0.006	-1.671	0.413	0.032	0.048	0.006	3.836	-2.787	-5.794	0.023
C4	-0.389	-0.842	-0.886	-0.004	0.088	-0.008	-2.649	-3.374	-0.885	0.140
C5	0.698	0.073	-0.525	0.066	-0.086	-0.074	-0.154	4.681	2.595	0.302
C6	0.029	1.313	0.254	0.007	-0.009	-0.020	1.422	-2.440	-2.020	-0.036
C7	-1.162	1.881	-0.253	0.016	-0.110	-0.034	-2.871	6.872	-1.067	0.383
O8	-1.208	1.180	0.888	0.035	0.066	-0.021	-1.105	-2.667	2.157	0.130
H9	2.245	-1.403	-0.027	0.162	0.023	0.016	-0.986	-0.098	0.191	0.079
H10	-0.679	-1.526	1.075	0.023	-0.092	-0.143	-3.861	2.018	5.107	0.502
H11	-0.070	-2.785	0.311	-0.120	0.016	-0.039	0.809	0.735	-0.213	0.039
H12	-1.631	-0.730	-0.938	-0.212	-0.116	0.039	3.590	0.741	0.022	0.423
H13	-0.065	-1.352	-1.810	-0.001	0.090	-0.028	-0.555	-0.225	0.373	0.015
H14	1.418	0.571	-1.176	0.118	0.025	0.046	-0.444	-0.258	-0.741	0.046
H15	0.627	1.930	0.810	-0.086	0.025	-0.062	1.856	1.333	0.926	0.092
H16	-1.807	1.635	-1.102	-0.142	0.017	0.010	0.646	-0.552	0.173	0.050
H17	-1.411	3.151	0.035	-0.074	0.114	0.029	1.044	-3.447	-1.205	0.253

Sum of the work: 2.782 eV. Energy above the relaxed shape: 2.924 eV

**CN(/C=C/CCO)CF**

atom	x (Å)	y (Å)	z (Å)	dx (Å)	dy (Å)	dz (Å)	Fx (eV/Å)	Fy (eV/Å)	Fz (eV/Å)	work (eV)
C1	-1.582	-1.386	1.151	0.000	0.000	0.000	0.203	0.289	-0.371	0.000
N2	-0.140	-1.413	1.036	0.000	0.000	0.000	2.020	0.373	-0.417	0.000
C3	0.569	-0.655	0.025	0.130	0.000	0.004	-11.242	0.492	-1.286	0.733
C4	-0.204	-0.013	-0.962	0.000	0.000	0.000	2.761	-0.938	1.486	0.000
C5	0.516	0.755	-2.027	0.000	0.000	0.000	-0.134	0.076	-0.160	0.000
C6	0.339	2.258	-1.839	0.000	0.000	0.000	0.027	0.040	-0.032	0.000
O7	0.905	2.708	-0.623	0.000	0.000	0.000	-0.027	-0.030	0.015	0.000
C8	0.589	-1.525	2.231	0.000	0.000	0.000	-0.219	-0.191	0.076	0.000
F9	0.528	-0.355	3.008	0.000	0.000	0.000	0.013	0.062	0.054	0.000
H10	-1.882	-2.030	1.974	0.000	0.000	0.000	0.082	-0.005	0.008	0.000
H11	-1.961	-0.376	1.334	0.000	0.000	0.000	-0.024	-0.005	0.002	0.000
H12	-2.028	-1.764	0.231	0.000	0.000	0.000	-0.010	0.008	0.016	0.000
H13	1.523	-0.647	0.051	0.000	0.000	0.000	6.394	-0.025	0.256	0.000
H14	-1.287	0.000	-0.987	0.000	0.000	0.000	0.127	-0.181	0.291	0.000
H15	1.582	0.524	-2.000	0.000	0.000	0.000	-0.018	0.012	-0.012	0.000
H16	0.143	0.480	-3.016	0.000	0.000	0.000	0.010	0.028	-0.028	0.000
H17	-0.725	2.513	-1.890	0.000	0.000	0.000	-0.003	0.000	0.007	0.000
H18	0.852	2.802	-2.630	0.000	0.000	0.000	0.000	0.004	0.003	0.000
H19	0.570	2.135	0.074	0.000	0.000	0.000	0.022	0.018	-0.019	0.000
H20	1.641	-1.693	2.014	0.000	0.000	0.000	-0.006	-0.016	0.029	0.000
H21	0.181	-2.318	2.850	0.000	0.000	0.000	0.027	-0.011	0.078	0.000

Sum of the work: 0.733 eV. Energy above the relaxed shape: 0.683 eV

**CC#C/C=C/Cc1ccc(OC)cc1**

atom	x (Å)	y (Å)	z (Å)	dx (Å)	dy (Å)	dz (Å)	Fx (eV/Å)	Fy (eV/Å)	Fz (eV/Å)	work (eV)
C1	1.905	4.553	-3.324	-0.005	0.041	-0.081	0.964	-0.796	5.153	0.227
C2	1.669	3.465	-2.191	0.013	0.000	0.068	0.440	3.047	-3.755	0.125
C3	1.425	2.588	-1.427	-0.025	-0.013	0.012	-0.257	-2.208	1.992	-0.030
C4	1.164	1.508	-0.484	-0.014	-0.061	0.009	1.401	2.256	-0.540	0.081
C5	1.789	1.452	0.692	0.010	-0.040	-0.010	0.866	2.111	0.499	0.040
C6	1.550	0.508	1.785	0.031	0.078	0.052	-2.093	-3.555	-5.077	0.303
C7	0.445	-0.552	1.296	-0.065	0.054	-0.029	5.781	-1.515	-0.564	0.221
C8	-0.847	-0.440	1.570	-0.005	-0.008	-0.013	-1.923	2.173	1.439	0.013
C9	-1.804	-1.322	1.201	-0.011	0.046	0.024	-1.063	-4.056	-1.948	0.111
C10	-1.362	-2.578	0.490	0.017	-0.070	-0.005	-0.148	5.869	2.930	0.214
O11	-2.159	-3.512	0.107	0.055	-0.022	0.049	-2.248	-2.006	-1.058	0.066
C12	-3.560	-3.339	0.326	0.029	-0.007	-0.016	0.022	0.794	0.798	0.009
C13	-0.017	-2.689	0.257	0.006	0.010	0.032	0.087	0.827	0.413	-0.011
C14	0.925	-1.749	0.621	0.022	0.008	-0.015	-1.798	1.888	1.046	0.020
H15	1.111	4.547	-3.990	-0.012	0.015	0.005	-1.283	-0.077	-1.286	-0.004
H16	1.897	5.511	-2.695	-0.052	0.022	0.071	0.324	-1.058	-1.457	0.072
H17	2.874	4.310	-3.753	0.014	-0.034	-0.003	-0.140	0.447	-0.193	0.008
H18	0.475	0.818	-0.825	0.030	-0.005	-0.050	-1.341	-1.431	-0.229	0.011
H19	2.539	2.252	0.929	0.029	0.004	-0.037	-0.732	-0.670	-0.434	0.004
H20	1.210	0.859	2.641	0.016	-0.058	-0.016	-1.350	2.294	3.886	0.108
H21	2.433	-0.014	1.948	-0.035	0.043	-0.027	1.645	-1.097	0.578	0.060
H22	-1.153	0.438	2.144	0.020	-0.016	0.034	-0.083	-0.122	-0.192	0.003
H23	-2.876	-1.176	1.413	-0.042	0.020	0.015	0.859	0.050	-0.038	0.018
H24	-3.990	-2.442	-0.161	0.003	-0.001	-0.020	0.591	-0.303	-0.043	-0.001
H25	-3.760	-3.201	1.421	0.006	0.071	0.003	0.095	-0.517	-0.877	0.019
H26	-4.028	-4.208	-0.103	0.052	0.006	-0.046	-0.136	-0.280	0.211	0.009
H27	0.222	-3.561	-0.219	-0.057	0.031	0.084	1.111	-2.124	-1.228	0.116
H28	1.959	-1.908	0.402	0.007	0.007	-0.018	0.409	0.057	-0.028	-0.002

Sum of the work: 1.811 eV. Energy above the relaxed shape: 1.838 eV